## Calculated conformers (gas phase, atoms numbered as in the SMILES, hydrogens last, from a machine-learned potential, ±0.1 kcal/mol)

### CCC(=O)c1cccc(OC(C)=O)c1

| conformer | shape | relative energy (kcal/mol) |
| --- | --- | --- |
| 1 | C1-C2-C3-O4 1°; C2-C3-C5-C6 -1°; C8-C9-O10-C11 61°; C9-O10-C11-C12 -179° | 0.00 |
| 2 | C1-C2-C3-O4 -1°; C2-C3-C5-C6 -178°; C8-C9-O10-C11 66°; C9-O10-C11-C12 180° | 0.23 |
| 3 | C1-C2-C3-O4 -1°; C2-C3-C5-C6 4°; C8-C9-O10-C11 -94°; C9-O10-C11-C12 179° | 0.28 |
| 4 | C1-C2-C3-O4 102°; C2-C3-C5-C6 174°; C8-C9-O10-C11 -127°; C9-O10-C11-C12 180° | 0.74 |
| 5 | C1-C2-C3-O4 99°; C2-C3-C5-C6 -5°; C8-C9-O10-C11 60°; C9-O10-C11-C12 -179° | 1.06 |

### COC(=O)[C@@H]1CC[C@@H]1C(C)(C)C

| conformer | shape | relative energy (kcal/mol) |
| --- | --- | --- |
| 1 | C1-O2-C3-O4 1°; O2-C3-C5-C6 -165°; C7-C8-C9-C10 -54° | 0.00 |
| 2 | C1-O2-C3-O4 -2°; O2-C3-C5-C6 19°; C7-C8-C9-C10 -176° | 0.68 |
| 3 | C1-O2-C3-O4 3°; O2-C3-C5-C6 -162°; C7-C8-C9-C10 -170° | 0.93 |

### N[C@@H]1NC[C@@]2(Br)CCC[C@@]12OC[C@H]1CCC[C@@H]1CC(F)(F)F

| conformer | shape | relative energy (kcal/mol) |
| --- | --- | --- |
| 1 | H23-N1-C2-N3 56°; C9-C10-O11-C12 36°; C10-O11-C12-C13 177°; O11-C12-C13-C14 -178°; C16-C17-C18-C19 82° | 0.00 |
| 2 | H23-N1-C2-N3 61°; C9-C10-O11-C12 33°; C10-O11-C12-C13 172°; O11-C12-C13-C14 -67°; C16-C17-C18-C19 63° | 1.50 |
| 3 | H23-N1-C2-N3 -158°; C9-C10-O11-C12 63°; C10-O11-C12-C13 177°; O11-C12-C13-C14 68°; C16-C17-C18-C19 69° | 2.22 |
| 4 | H23-N1-C2-N3 -163°; C9-C10-O11-C12 62°; C10-O11-C12-C13 179°; O11-C12-C13-C14 -63°; C16-C17-C18-C19 80° | 3.59 |
| 5 | H23-N1-C2-N3 168°; C9-C10-O11-C12 -55°; C10-O11-C12-C13 -173°; O11-C12-C13-C14 66°; C16-C17-C18-C19 70° | 4.25 |

### N[C@@H]1NC[C@@]2(Br)CCC[C@@]12OC[C@H]1CCC[C@H]1CC(F)(F)F

| conformer | shape | relative energy (kcal/mol) |
| --- | --- | --- |
| 1 | H23-N1-C2-N3 59°; C9-C10-O11-C12 67°; C10-O11-C12-C13 173°; O11-C12-C13-C14 -63°; C16-C17-C18-C19 -65° | 0.00 |
| 2 | H23-N1-C2-N3 -157°; C9-C10-O11-C12 61°; C10-O11-C12-C13 172°; O11-C12-C13-C14 -65°; C16-C17-C18-C19 -167° | 0.16 |
| 3 | H23-N1-C2-N3 -66°; C9-C10-O11-C12 -12°; C10-O11-C12-C13 165°; O11-C12-C13-C14 -63°; C16-C17-C18-C19 -68° | 0.65 |
| 4 | H23-N1-C2-N3 -90°; C9-C10-O11-C12 -58°; C10-O11-C12-C13 160°; O11-C12-C13-C14 -61°; C16-C17-C18-C19 -66° | 1.41 |
| 5 | H23-N1-C2-N3 -50°; C9-C10-O11-C12 63°; C10-O11-C12-C13 160°; O11-C12-C13-C14 64°; C16-C17-C18-C19 -72° | 1.81 |

### N[C@@H]1NC[C@@]2(Br)CCC[C@]12OC[C@@H]1CCC[C@H]1CC(F)(F)F

| conformer | shape | relative energy (kcal/mol) |
| --- | --- | --- |
| 1 | H23-N1-C2-N3 -68°; C9-C10-O11-C12 -74°; C10-O11-C12-C13 163°; O11-C12-C13-C14 62°; C16-C17-C18-C19 -64° | 0.00 |
| 2 | H23-N1-C2-N3 -68°; C9-C10-O11-C12 -63°; C10-O11-C12-C13 -151°; O11-C12-C13-C14 69°; C16-C17-C18-C19 -152° | 0.29 |
| 3 | H23-N1-C2-N3 -68°; C9-C10-O11-C12 -70°; C10-O11-C12-C13 176°; O11-C12-C13-C14 -179°; C16-C17-C18-C19 -169° | 0.80 |
| 4 | H23-N1-C2-N3 -68°; C9-C10-O11-C12 -75°; C10-O11-C12-C13 154°; O11-C12-C13-C14 -65°; C16-C17-C18-C19 -73° | 1.05 |

### SC1CCCCC1 (mercaptocyclohexane)

| conformer | shape | relative energy (kcal/mol) |
| --- | --- | --- |
| 1 | H8-S1-C2-C3 -63°; S1 on C2 equatorial | 0.00 |
| 2 | H8-S1-C2-C3 57°; S1 on C2 equatorial | 0.21 |
| 3 | H8-S1-C2-C3 -64°; S1 on C2 axial | 1.22 |
| 4 | H8-S1-C2-C3 174°; S1 on C2 axial | 1.25 |
| 5 | H8-S1-C2-C3 -63° | 6.38 |

19
SC1CCCCC1 conformer 1, 0.00 kcal/mol
S -0.90 -1.82 2.22
C -0.47 -1.02 0.65
C -1.29 0.23 0.39
C -0.94 0.86 -0.96
C 0.55 1.16 -1.04
C 1.37 -0.10 -0.80
C 1.03 -0.73 0.55
H -0.54 -0.79 3.00
H -0.73 -1.78 -0.10
H -2.36 -0.01 0.44
H -1.09 0.95 1.19
H -1.21 0.17 -1.76
H -1.53 1.77 -1.11
H 0.80 1.59 -2.01
H 0.81 1.91 -0.29
H 1.17 -0.82 -1.60
H 2.44 0.13 -0.84
H 1.30 -0.04 1.35
H 1.59 -1.65 0.71

19
SC1CCCCC1 conformer 2, 0.21 kcal/mol
S -0.13 -0.30 -2.94
C -0.07 0.27 -1.22
C -1.24 -0.26 -0.39
C -1.12 0.18 1.06
C 0.21 -0.26 1.66
C 1.38 0.26 0.83
C 1.26 -0.18 -0.63
H -1.34 0.19 -3.23
H -0.10 1.36 -1.22
H -1.23 -1.35 -0.45
H -2.18 0.08 -0.82
H -1.95 -0.22 1.64
H -1.19 1.27 1.12
H 0.25 -1.35 1.69
H 0.30 0.08 2.69
H 1.40 1.35 0.88
H 2.33 -0.09 1.25
H 1.32 -1.27 -0.69
H 2.09 0.22 -1.22

19
SC1CCCCC1 conformer 3, 1.22 kcal/mol
S -2.00 0.11 -1.65
C -1.29 0.59 -0.04
C -1.02 -0.61 0.88
C 0.21 -1.40 0.45
C 1.43 -0.50 0.35
C 1.18 0.67 -0.60
C -0.05 1.47 -0.17
H -0.96 -0.60 -2.11
H -2.10 1.18 0.38
H -1.90 -1.25 0.92
H -0.85 -0.22 1.89
H 0.02 -1.88 -0.52
H 0.38 -2.21 1.16
H 2.30 -1.07 0.02
H 1.67 -0.11 1.34
H 1.04 0.30 -1.61
H 2.05 1.33 -0.62
H 0.15 1.91 0.81
H -0.25 2.28 -0.86

19
SC1CCCCC1 conformer 4, 1.25 kcal/mol
S 2.22 -0.87 -0.62
C 0.56 -0.32 -1.17
C -0.47 -1.28 -0.57
C -0.63 -1.09 0.94
C -0.97 0.36 1.28
C 0.09 1.30 0.72
C 0.25 1.12 -0.78
H 2.91 0.01 -1.36
H 0.54 -0.43 -2.25
H -0.21 -2.31 -0.80
H -1.43 -1.07 -1.05
H 0.30 -1.37 1.45
H -1.41 -1.76 1.31
H -1.06 0.48 2.36
H -1.94 0.61 0.84
H 1.05 1.10 1.21
H -0.17 2.34 0.94
H -0.68 1.40 -1.28
H 1.03 1.78 -1.17